**Bond dissociation enthalpy by substituent (computed, isolated molecules, 298.15 K, ±0.03 eV)**

substituent	molecule	product	bond dissociation enthalpy (eV)
cyano	N#CCC(=O)Nc1cccc(-c2ccccc2)c1	N#CCC(=O)Nc1[c]ccc(-c2ccccc2)c1 + [H]	4.937
H	CC(=O)Nc1cccc(-c2ccccc2)c1	CC(=O)Nc1[c]ccc(-c2ccccc2)c1 + [H]	4.911
mercapto	O=C(CS)Nc1cccc(-c2ccccc2)c1	O=C(CS)Nc1[c]ccc(-c2ccccc2)c1 + [H]	4.925
methoxy	COCC(=O)Nc1cccc(-c2ccccc2)c1	COCC(=O)Nc1[c]ccc(-c2ccccc2)c1 + [H]	4.923
methyl	CCC(=O)Nc1cccc(-c2ccccc2)c1	CCC(=O)Nc1[c]ccc(-c2ccccc2)c1 + [H]	4.911